## Computed isomers (isolated molecules, 298.15 K)

### C11H11ClO2 (±0.2 kcal/mol)

| isomer | enthalpy above the lowest of these (kcal/mol) |
| --- | --- |
| C=C[C@@H](O/C=C\Cl)Oc1ccccc1 | 0.0 |
| C=C[C@@H](O/C=C/Cl)Oc1ccccc1 | 1.5 |

### C12H23N7OS (±0.3 kcal/mol)

| isomer | enthalpy above the lowest of these (kcal/mol) |
| --- | --- |
| CC(C)(C)[C@@H]1C[C@H](Nc2cn[nH]n2)C[C@@H](NNC(N)=O)S1 | 0.0 |
| CC(C)(C)[C@@H]1C[C@H](Nc2cn[nH]n2)C[C@H](NNC(N)=O)S1 | 0.5 |
| CC(C)(C)[C@@H]1C[C@@H](Nc2cn[nH]n2)C[C@@H](NNC(N)=O)S1 | 1.3 |
| CC(C)(C)[C@@H]1C[C@@H](Nc2cn[nH]n2)C[C@H](NNC(N)=O)S1 | 2.0 |

### C12H20O2S (±0.2 kcal/mol)

| isomer | enthalpy above the lowest of these (kcal/mol) |
| --- | --- |
| O=C(O)[C@@]12CCCCC[C@@H]1CCCSC2 | 0.0 |
| O=C(O)[C@@]12CCCCC[C@H]1CCCSC2 | 1.7 |

### C7H10O2S (±0.2 kcal/mol)

| isomer | enthalpy above the lowest of these (kcal/mol) |
| --- | --- |
| C=C[C@@H](O/C=C/C=O)SC | 0.0 |
| C=C[C@@H](O/C=C\C=O)SC | 1.9 |

### C5H12NO5P (±0.5 kcal/mol)

| isomer | enthalpy above the lowest of these (kcal/mol) |
| --- | --- |
| CNC(=O)COP(=O)(OC)OC | 0.0 |
| COP(=O)(OC)[C@@H](C)C[N+](=O)[O-] | 79.9 |

### C8H7F3O3 (±0.2 kcal/mol)

| isomer | enthalpy above the lowest of these (kcal/mol) |
| --- | --- |
| C#CCCC(=O)/C=C(\O)OC(F)(F)F | 0.0 |
| C#CCCC(=O)/C=C(/O)OC(F)(F)F | 14.5 |

### C5H9NO4S (±0.2 kcal/mol)

| isomer | enthalpy above the lowest of these (kcal/mol) |
| --- | --- |
| CS(=O)(=O)C/N=C/CC(=O)O | 0.0 |
| CS(=O)(=O)C/N=C\CC(=O)O | 2.3 |

### C12H14ClNO (±0.2 kcal/mol)

| isomer | enthalpy above the lowest of these (kcal/mol) |
| --- | --- |
| C=C(CO/C=C\CN)c1ccc(Cl)cc1 | 0.0 |
| C=C(CO/C=C/CN)c1ccc(Cl)cc1 | 0.8 |